Geometry, calculated (gas phase, Å, at the energy minimum):

27
C11H10ClNO4
Cl 5.220 2.320 0.930
H -1.882 1.285 0.132
C -0.773 -0.563 0.121
H 4.960 1.185 -1.126
H 4.426 0.207 0.271
H 0.057 -2.529 0.047
H -2.155 -3.628 -0.408
H 0.298 2.001 -0.405
O -4.507 -3.618 -0.774
H 2.189 3.040 0.886
C -3.157 -0.387 -0.231
C -0.850 -1.949 -0.032
C 0.678 1.548 0.512
H 2.521 1.497 1.648
C 4.414 1.193 -0.190
C -3.198 -1.763 -0.378
H -4.065 0.188 -0.315
C 0.568 0.045 0.385
C 2.118 1.959 0.749
O 2.540 1.588 -1.569
C -1.929 0.212 0.019
C 2.977 1.593 -0.441
H 0.037 1.885 1.329
C -2.067 -2.561 -0.284
N -4.495 -2.404 -0.645
O 1.551 -0.662 0.490
O -5.476 -1.681 -0.721

Structure: O=C(CCl)CCC(=O)c1ccc([N+](=O)[O-])cc1

20
C4H12O3Si
H -2.854 -1.493 -0.297
Si -2.575 -0.212 0.372
H 1.191 -0.462 1.087
H -0.839 0.512 1.996
H -2.604 0.884 -0.622
O -0.948 -1.508 2.084
C -0.915 -0.316 1.288
O 0.198 -1.453 -0.428
H -3.618 0.051 1.382
H 2.027 2.016 -1.502
O 2.168 -0.038 -1.775
C 0.330 -0.318 0.421
H 2.648 1.106 -0.112
H 0.927 -1.419 -1.057
C 1.924 1.091 -0.931
H 0.340 1.828 0.274
H -0.794 -2.235 1.471
C 0.523 0.966 -0.373
H -0.202 1.001 -1.187
H 3.072 -0.001 -2.089

Structure: OCC[C@H](O)[C@H](O)[SiH3]

20
C4H12O3Si
C -1.506 -0.204 -0.482
O 2.335 1.748 0.207
Si -1.809 -1.996 0.029
O -0.040 1.487 -1.158
H 2.405 0.612 1.943
C 2.036 0.544 0.917
H -0.983 -2.889 -0.807
H 0.320 -0.560 1.483
H 0.537 -0.493 -1.069
H 0.051 1.182 1.427
C -0.048 0.231 -0.486
H -1.447 -2.203 1.448
H 0.832 1.876 -1.027
C 0.535 0.348 0.915
H 2.520 -0.306 0.431
H -3.236 -2.311 -0.151
H -1.700 0.713 -2.165
H -2.048 0.477 0.189
H 3.286 1.854 0.159
O -2.040 -0.112 -1.802

Structure: OCC[C@H](O)[C@@H](O)[SiH3]

18
C7H7NO3
H 0.245 1.240 3.400
C 0.026 0.106 0.392
O 0.212 2.973 -0.394
H -0.038 1.505 -2.971
C -0.186 -2.068 -0.608
H -0.059 -1.740 1.503
C 0.003 0.635 -0.913
H -0.287 -2.039 -2.763
C 0.100 2.109 -1.217
O 0.051 2.369 -2.530
N -0.107 -0.141 -1.992
H -0.752 -0.156 2.941
C -0.199 -1.462 -1.855
H 1.028 -0.259 2.853
C 0.164 0.396 2.726
H -0.264 -3.142 -0.523
O 0.135 0.954 1.424
C -0.072 -1.280 0.527

Structure: COc1cccnc1C(=O)O

25
C8H14N2O
H 1.495 2.978 2.035
H -1.354 -3.826 -0.947
H 0.197 1.995 -2.403
H -0.243 2.418 -0.762
H 2.546 1.839 1.556
C -0.383 -0.895 0.656
H 1.691 -0.450 0.732
H -2.214 -2.265 -1.045
C -1.555 -2.888 -0.439
H -2.067 -3.072 0.506
C 0.771 0.091 0.494
N 1.634 2.235 1.363
O 0.790 -2.511 -0.650
H -0.417 -1.244 1.695
C -1.420 0.945 -1.662
C -0.119 1.579 -1.446
H -0.368 1.697 1.368
H 0.573 0.763 2.514
N -2.435 0.417 -1.832
C 0.956 0.614 -0.935
H 1.044 -0.231 -1.615
H -1.349 -0.424 0.473
C 0.601 1.214 1.514
C -0.273 -2.141 -0.198
H 1.896 1.160 -0.973

Structure: CC(=O)C[C@H](CN)CCC#N

21
C7H10N2O2
N -0.843 -0.274 3.347
H 0.217 1.349 -3.188
H -1.798 -1.006 -3.034
O -0.367 1.934 3.160
C -0.148 0.776 2.857
C 1.099 -0.375 -1.316
C -0.798 -0.606 -2.990
H -1.013 -0.220 -0.810
N 1.611 -0.600 -0.174
C -0.315 -0.148 -1.630
O 0.172 -1.709 1.214
H 1.281 1.341 1.394
H -0.747 -1.171 2.897
H 1.786 -0.332 -2.161
H 1.871 0.181 2.564
C 0.830 -0.717 0.974
H -0.077 -1.100 -3.624
C 1.015 0.437 1.935
H -1.502 1.458 -2.593
H -1.652 -0.066 3.905
C -0.623 0.849 -2.730

Structure: NC(=O)CC(=O)/N=C\C1CC1